Electron affinities of radicals, calculated (isolated molecules, 298.15 K, machine-learned potential, ±0.6 kcal/mol)

| radical | anion | electron affinity (kcal/mol) |
| --- | --- | --- |
| [CH2]C(=O)NCC(=O)OC(=O)CCC=C | C=CCCC(=O)OC(=O)CNC([CH2-])=O | 50.0 |
| C=CCCC(=O)OC(=O)[CH]NC(C)=O | C=CCCC(=O)OC(=O)[CH-]NC(C)=O | 53.1 |
| C=CC[CH]C(=O)OC(=O)CNC(C)=O | C=CC[CH-]C(=O)OC(=O)CNC(C)=O | 63.7 |
| C=CC[CH]C(=O)OC(=O)Cc1ccc(C#N)cc1 | C=CC[CH-]C(=O)OC(=O)Cc1ccc(C#N)cc1 | 66.8 |
| C=CCCC(=O)OC(=O)[CH]c1ccc(C#N)cc1 | C=CCCC(=O)OC(=O)[CH-]c1ccc(C#N)cc1 | 72.5 |
| C=CCCC(=O)OC(=O)C[N]C(C)=O | C=CCCC(=O)OC(=O)C[N-]C(C)=O | 78.9 |